Vibrations, computed (isolated molecules, harmonic):

N#CCC(O)(O)Cc1ccc(N)cc1, C10H12N2O2

Harmonic vibrations (cm^-1): 42, 48, 56, 96, 123, 184, 236, 270, 287, 343, 352, 366, 371, 401, 418, 420, 433, 439, 506, 530, 567, 616, 652, 684, 739, 794, 826, 832, 850, 862, 916, 926, 950, 957, 976, 1035, 1037, 1080, 1109, 1145, 1149, 1202, 1217, 1239, 1284, 1309, 1310, 1341, 1354, 1362, 1374, 1444, 1464, 1473, 1481, 1560, 1632, 1658, 1676, 2300, 3054, 3081, 3108, 3137, 3167, 3173, 3184, 3199, 3570, 3673, 3772, 3783
Zero-point energy: 551.5 kJ/mol
Entropy at 298.15 K (vibrations below 60 cm^-1 counted as 60): 481.0 J/(mol K)
Rotational constants (GHz): 2.154, 0.308, 0.300

Nc1ccc(CC(=O)[C@@H](O)C(F)F)cc1, C10H11F2NO2

Harmonic vibrations (cm^-1): 24, 39, 42, 67, 103, 137, 156, 231, 278, 284, 308, 343, 388, 400, 417, 426, 469, 495, 508, 556, 580, 621, 649, 659, 708, 742, 773, 834, 841, 848, 884, 953, 957, 976, 1014, 1035, 1088, 1101, 1118, 1146, 1159, 1181, 1202, 1224, 1228, 1285, 1309, 1314, 1336, 1346, 1362, 1402, 1409, 1454, 1474, 1479, 1559, 1634, 1657, 1675, 1767, 3046, 3072, 3127, 3132, 3168, 3172, 3184, 3190, 3570, 3672, 3688
Zero-point energy: 530.4 kJ/mol
Entropy at 298.15 K (vibrations below 60 cm^-1 counted as 60): 497.6 J/(mol K)
Rotational constants (GHz): 1.160, 0.327, 0.296

Nc1nc(C(=O)N[C@@H]2OCCCC[C@@H]2B(O)O)n[nH]1, C9H16BN5O4

Harmonic vibrations (cm^-1): 26, 30, 51, 55, 79, 87, 121, 162, 165, 182, 222, 228, 244, 251, 301, 326, 334, 360, 398, 416, 425, 458, 483, 485, 526, 554, 557, 621, 637, 650, 664, 691, 714, 745, 767, 780, 807, 812, 832, 854, 925, 931, 975, 997, 1019, 1030, 1048, 1049, 1061, 1076, 1108, 1118, 1129, 1147, 1157, 1167, 1199, 1221, 1232, 1265, 1285, 1310, 1331, 1340, 1344, 1373, 1382, 1388, 1398, 1413, 1421, 1428, 1438, 1466, 1492, 1495, 1504, 1517, 1536, 1541, 1616, 1675, 1764, 3008, 3011, 3013, 3022, 3035, 3040, 3071, 3087, 3092, 3105, 3570, 3584, 3672, 3674, 3804, 3848
Zero-point energy: 747.9 kJ/mol
Entropy at 298.15 K (vibrations below 60 cm^-1 counted as 60): 572.0 J/(mol K)
Rotational constants (GHz): 0.812, 0.181, 0.171

CCc1ccc(B(O)O)c(C)c1Oc1cccnn1, C13H15BN2O3

Harmonic vibrations (cm^-1): 28, 38, 44, 53, 69, 84, 115, 137, 172, 181, 198, 220, 249, 275, 289, 345, 352, 362, 386, 415, 501, 516, 526, 529, 543, 553, 594, 602, 629, 641, 677, 697, 716, 753, 784, 794, 824, 841, 846, 902, 937, 940, 974, 1004, 1006, 1023, 1027, 1027, 1054, 1057, 1064, 1093, 1102, 1116, 1160, 1182, 1204, 1234, 1235, 1268, 1292, 1322, 1322, 1364, 1371, 1410, 1411, 1423, 1428, 1458, 1468, 1496, 1498, 1503, 1506, 1515, 1533, 1603, 1605, 1635, 1657, 3033, 3041, 3048, 3089, 3105, 3118, 3127, 3142, 3159, 3181, 3197, 3209, 3222, 3891, 3893
Zero-point energy: 708.6 kJ/mol
Entropy at 298.15 K (vibrations below 60 cm^-1 counted as 60): 570.4 J/(mol K)
Rotational constants (GHz): 0.560, 0.267, 0.203

CC(=O)N[P@@H]CCC#N, C5H9N2OP

Harmonic vibrations (cm^-1): 38, 81, 91, 112, 136, 186, 208, 269, 331, 368, 383, 514, 541, 595, 620, 657, 760, 802, 847, 904, 931, 978, 986, 1026, 1055, 1066, 1176, 1220, 1253, 1314, 1360, 1398, 1446, 1468, 1479, 1488, 1493, 1762, 2294, 2434, 3049, 3052, 3057, 3103, 3124, 3127, 3174, 3623
Zero-point energy: 367.1 kJ/mol
Entropy at 298.15 K (vibrations below 60 cm^-1 counted as 60): 425.6 J/(mol K)
Rotational constants (GHz): 1.656, 1.238, 0.878

C[C@@]1(C(N)=O)CC[C@@H]2CCCC[C@H]21, C11H19NO

Harmonic vibrations (cm^-1): 27, 45, 109, 161, 184, 200, 247, 279, 324, 340, 355, 369, 387, 393, 431, 480, 502, 548, 572, 604, 621, 744, 766, 801, 838, 858, 870, 877, 913, 934, 960, 976, 1005, 1011, 1055, 1072, 1079, 1091, 1111, 1132, 1143, 1150, 1176, 1200, 1230, 1240, 1259, 1280, 1293, 1312, 1330, 1335, 1340, 1350, 1372, 1374, 1384, 1394, 1406, 1409, 1414, 1485, 1489, 1492, 1494, 1505, 1507, 1512, 1522, 1624, 1745, 2981, 3011, 3014, 3017, 3021, 3024, 3028, 3043, 3050, 3064, 3068, 3075, 3080, 3096, 3100, 3112, 3121, 3616, 3759
Zero-point energy: 761.5 kJ/mol
Entropy at 298.15 K (vibrations below 60 cm^-1 counted as 60): 455.8 J/(mol K)
Rotational constants (GHz): 1.302, 0.607, 0.528